## Reaction enthalpies from bond strengths (computed, isolated molecules, 298.15 K, bond dissociation enthalpies in kJ/mol, from a machine-learned potential, ±2 kJ/mol)

C=CC(C)CC(C)C + CCl (chloromethane) → C=CC(C)CC(C)(C)C + Cl (hydrogen chloride): ΔH -32.7 kJ/mol
  broken: C-H in C=CC(C)CC(C)C 404.1, C-Cl in CCl (chloromethane) 349.7
  formed: C-C in C=CC(C)CC(C)(C)C 355.4, H-Cl in Cl (hydrogen chloride) 431.1